## Bonds broken and formed, computed (gas phase, 298.15 K, bond dissociation enthalpies in kcal/mol, ±0.6 kcal/mol)

O=C(CCO)SCBr + S → OCS + CC(=O)SCBr: ΔH 4.4 kcal/mol
  broken: C-C in O=C(CCO)SCBr 83.5, S-H in S 90.9
  formed: C-S in OCS 72.8, C-H in CC(=O)SCBr 97.2

O=C(CO)SCc1ccc(Cl)cc1 + N → NCl + O=C(CO)SCc1ccccc1: ΔH 30.0 kcal/mol
  broken: Cl-C in O=C(CO)SCc1ccc(Cl)cc1 97.1, N-H in N 107.2
  formed: Cl-N in NCl 61.3, C-H in O=C(CO)SCc1ccccc1 113.0

O=C(CS)SCc1cccs1 + CCl → C + O=C(CS)SCc1ccc(Cl)s1: ΔH -1.4 kcal/mol
  broken: H-C in O=C(CS)SCc1cccs1 117.5, C-Cl in CCl 83.6
  formed: H-C in C 104.7, C-Cl in O=C(CS)SCc1ccc(Cl)s1 97.8

O=C(C[N+](=O)[O-])SCc1cccs1 + CCl → CC(=O)SCc1cccs1 + O=[N+]([O-])CCl: ΔH -0.1 kcal/mol
  broken: C-C in O=C(C[N+](=O)[O-])SCc1cccs1 77.6, C-Cl in CCl 83.6
  formed: C-C in CC(=O)SCc1cccs1 84.1, C-Cl in O=[N+]([O-])CCl 77.2

O=C(Cc1cccs1)SCB(O)O + S → SCc1cccs1 + O=CSCB(O)O: ΔH 12.9 kcal/mol
  broken: C-C in O=C(Cc1cccs1)SCB(O)O 69.3, S-H in S 90.9
  formed: C-S in SCc1cccs1 59.2, C-H in O=CSCB(O)O 88.1

O=C(O)CCSC(=O)CC(=O)O + C → CCC(=O)O + CSC(=O)CC(=O)O: ΔH 3.5 kcal/mol
  broken: C-C in O=C(O)CCSC(=O)CC(=O)O 81.4, C-H in C 104.7
  formed: C-C in CCC(=O)O 86.7, C-H in CSC(=O)CC(=O)O 95.9